# Isomers, computed (isolated molecules, 298.15 K)

## C6H4ClF4N5O2S (±1.2 kJ/mol)

isomer: ΔH relative to the lowest isomer listed (kJ/mol)
O/N=C(\N(c1nc(F)ns1)[C@H](Cl)/C=N/O)C(F)(F)F: 0
O/N=C\[C@H](Cl)N(/C(=N\O)C(F)(F)F)c1nc(F)ns1: 0
O/N=C/[C@H](Cl)N(/C(=N/O)C(F)(F)F)c1nc(F)ns1: 8
O/N=C\[C@H](Cl)N(/C(=N/O)C(F)(F)F)c1nc(F)ns1: 8

## C8H14ClNO (±0.9 kJ/mol)

CN(C)[C@H]1CCC(=O)[C@H](Cl)C1: 0
CN(C)[C@H]1CCC(=O)[C@@H](Cl)C1: 6

## C12H15NO (±3 kJ/mol)

CC(C)c1cccc2cc(CO)[nH]c12: 0
COc1cccc2cc(C(C)C)[nH]c12: 26

## C14H16N2 (±1.1 kJ/mol)

CN(C)/C(=C/c1ccc(C#N)cc1)C1CC1: 0
CN(C)/C(=C\c1ccc(C#N)cc1)C1CC1: 7